Reaction enthalpies from bond strengths (computed, isolated molecules, 298.15 K, bond dissociation enthalpies in kJ/mol, ±1.9 kJ/mol)

COC(C)(Br)OC + C -> COC + COC(C)Br; broken O-C in COC(C)(Br)OC 374.8, C-H in C 438.0; formed O-C in COC 349.5, C-H in COC(C)Br 401.5; ΔH 812.8 - 751.0 = 61.8 kJ/mol

C=CCC=CCO + Cl -> OCCl + C=CCC=C; broken C-C in C=CCC=CCO 409.8, Cl-H in Cl 431.1; formed C-Cl in OCCl 348.1, C-H in C=CCC=C 465.2; ΔH 840.9 - 813.3 = 27.6 kJ/mol